Bond lengths and angles (calculated, isolated molecules, atoms numbered as in the SMILES, hydrogens last):

**C1CS[C@H](NC[C@H]2CSCC[C@@H]3CNC[C@H]23)C1**

bond: length (Å)
C1-C2: 1.522
C2-S3: 1.825
S3-C4: 1.860
C4-N5: 1.443
N5-C6: 1.460
C6-C7: 1.532
C7-C8: 1.533
C8-S9: 1.799
S9-C10: 1.802
C10-C11: 1.525
C11-C12: 1.528
C12-C13: 1.538
C13-N14: 1.456
N14-C15: 1.457
C15-C16: 1.533
C4-C17: 1.524
C17-C1: 1.523
C16-C7: 1.527
C16-C12: 1.564
C1-H18: 1.092
C1-H19: 1.090
C2-H20: 1.089
C2-H21: 1.087
C4-H22: 1.087
N5-H23: 1.012
C6-H24: 1.093
C6-H25: 1.096
C7-H26: 1.093
C8-H27: 1.093
C8-H28: 1.090
C10-H29: 1.092
C10-H30: 1.090
C11-H31: 1.095
C11-H32: 1.092
C12-H33: 1.092
C13-H34: 1.089
C13-H35: 1.101
N14-H36: 1.011
C15-H37: 1.102
C15-H38: 1.088
C16-H39: 1.094
C17-H40: 1.091
C17-H41: 1.089

angle: value (degrees)
C2-C1-C17: 105.9
C1-C2-S3: 106.3
C2-S3-C4: 94.3
S3-C4-N5: 115.0
S3-C4-C17: 104.3
N5-C4-C17: 111.2
C4-N5-C6: 115.1
N5-C6-C7: 112.5
C6-C7-C8: 109.8
C6-C7-C16: 109.6
C8-C7-C16: 112.0
C7-C8-S9: 115.4
C8-S9-C10: 101.2
S9-C10-C11: 116.0

**OCC[C@H]1C[C@H](F)[C@H](/N=C\c2ccccc2)c2nccnc21**

bond: length (Å)
O1-C2: 1.408
C2-C3: 1.525
C3-C4: 1.541
C4-C5: 1.530
C5-C6: 1.511
C6-F7: 1.388
C6-C8: 1.521
C8-N9: 1.448
N9=C10: 1.274
C10-C11: 1.484
C11:C12: 1.397
C12:C13: 1.389
C13:C14: 1.391
C14:C15: 1.391
C15:C16: 1.391
C8-C17: 1.514
C17:N18: 1.332
N18:C19: 1.332
C19:C20: 1.385
C20:N21: 1.332
N21:C22: 1.335
C22-C4: 1.513
C16:C11: 1.397
C22:C17: 1.407
O1-H23: 0.970
C2-H24: 1.098
C2-H25: 1.090
C3-H26: 1.093
C3-H27: 1.094
C4-H28: 1.095
C5-H29: 1.090
C5-H30: 1.094
C6-H31: 1.090
C8-H32: 1.098
C10-H33: 1.089
C12-H34: 1.083
C13-H35: 1.081
C14-H36: 1.081
C15-H37: 1.081
C16-H38: 1.081
C19-H39: 1.081
C20-H40: 1.081

angle: value (degrees)
O1-C2-C3: 115.0
C2-C3-C4: 116.8
C3-C4-C5: 109.5
C3-C4-C22: 114.4
C5-C4-C22: 111.0
C4-C5-C6: 111.7
C5-C6-F7: 108.3
C5-C6-C8: 110.1
F7-C6-C8: 109.9
C6-C8-N9: 109.1
C6-C8-C17: 110.2
N9-C8-C17: 110.9
C8-N9-C10: 120.4
N9-C10-C11: 130.1

**OCC[C@H]1C[C@H](F)[C@@H](/N=C/c2ccccc2)c2nccnc21**

bond: length (Å)
O1-C2: 1.413
C2-C3: 1.524
C3-C4: 1.539
C4-C5: 1.529
C5-C6: 1.510
C6-F7: 1.391
C6-C8: 1.517
C8-N9: 1.447
N9=C10: 1.271
C10-C11: 1.467
C11:C12: 1.394
C12:C13: 1.391
C13:C14: 1.389
C14:C15: 1.395
C15:C16: 1.386
C8-C17: 1.516
C17:N18: 1.335
N18:C19: 1.329
C19:C20: 1.389
C20:N21: 1.330
N21:C22: 1.340
C22-C4: 1.506
C16:C11: 1.398
C22:C17: 1.400
O1-H23: 0.966
C2-H24: 1.089
C2-H25: 1.093
C3-H26: 1.093
C3-H27: 1.092
C4-H28: 1.091
C5-H29: 1.093
C5-H30: 1.090
C6-H31: 1.090
C8-H32: 1.100
C10-H33: 1.095
C12-H34: 1.083
C13-H35: 1.081
C14-H36: 1.081
C15-H37: 1.081
C16-H38: 1.080
C19-H39: 1.082
C20-H40: 1.082

angle: value (degrees)
O1-C2-C3: 112.8
C2-C3-C4: 114.4
C3-C4-C5: 111.6
C3-C4-C22: 112.9
C5-C4-C22: 110.3
C4-C5-C6: 110.8
C5-C6-F7: 109.2
C5-C6-C8: 112.0
F7-C6-C8: 107.8
C6-C8-N9: 109.3
C6-C8-C17: 111.8
N9-C8-C17: 109.7
C8-N9-C10: 116.8
N9-C10-C11: 122.6

**OCC[C@H]1C[C@H](F)[C@@H](/N=C\c2ccccc2)c2nccnc21**

bond: length (Å)
O1-C2: 1.416
C2-C3: 1.525
C3-C4: 1.540
C4-C5: 1.541
C5-C6: 1.506
C6-F7: 1.397
C6-C8: 1.526
C8-N9: 1.458
N9=C10: 1.277
C10-C11: 1.480
C11:C12: 1.398
C12:C13: 1.391
C13:C14: 1.391
C14:C15: 1.391
C15:C16: 1.388
C8-C17: 1.507
C17:N18: 1.333
N18:C19: 1.332
C19:C20: 1.389
C20:N21: 1.331
N21:C22: 1.337
C22-C4: 1.509
C16:C11: 1.398
C22:C17: 1.398
O1-H23: 0.971
C2-H24: 1.090
C2-H25: 1.095
C3-H26: 1.091
C3-H27: 1.092
C4-H28: 1.092
C5-H29: 1.090
C5-H30: 1.087
C6-H31: 1.090
C8-H32: 1.090
C10-H33: 1.089
C12-H34: 1.082
C13-H35: 1.081
C14-H36: 1.081
C15-H37: 1.081
C16-H38: 1.082
C19-H39: 1.081
C20-H40: 1.082

angle: value (degrees)
O1-C2-C3: 114.8
C2-C3-C4: 115.9
C3-C4-C5: 111.9
C3-C4-C22: 110.2
C5-C4-C22: 114.5
C4-C5-C6: 114.2
C5-C6-F7: 109.6
C5-C6-C8: 112.8
F7-C6-C8: 106.4
C6-C8-N9: 107.9
C6-C8-C17: 109.2
N9-C8-C17: 108.4
C8-N9-C10: 121.7
N9-C10-C11: 130.6

**C1=C[C@H](C2CCC2)C1**

bond: length (Å)
C1=C2: 1.340
C2-C3: 1.518
C3-C4: 1.506
C4-C5: 1.547
C5-C6: 1.544
C6-C7: 1.545
C3-C8: 1.567
C8-C1: 1.514
C7-C4: 1.547
C1-H9: 1.081
C2-H10: 1.081
C3-H11: 1.094
C4-H12: 1.094
C5-H13: 1.091
C5-H14: 1.088
C6-H15: 1.089
C6-H16: 1.087
C7-H17: 1.088
C7-H18: 1.091
C8-H19: 1.091
C8-H20: 1.090

angle: value (degrees)
C2-C1-C8: 94.3
C1-C2-C3: 94.2
C2-C3-C4: 116.9
C2-C3-C8: 85.6
C4-C3-C8: 115.8
C3-C4-C5: 119.0
C3-C4-C7: 118.7
C5-C4-C7: 88.0
C4-C5-C6: 88.3
C5-C6-C7: 88.2
C6-C7-C4: 88.3
C3-C8-C1: 85.8

**NCCC#Cc1ccc(F)cc1**

bond: length (Å)
N1-C2: 1.453
C2-C3: 1.536
C3-C4: 1.461
C4#C5: 1.209
C5-C6: 1.431
C6:C7: 1.399
C7:C8: 1.388
C8:C9: 1.383
C9-F10: 1.342
C9:C11: 1.383
C11:C12: 1.388
C12:C6: 1.399
N1-H13: 1.013
N1-H14: 1.012
C2-H15: 1.090
C2-H16: 1.090
C3-H17: 1.092
C3-H18: 1.092
C7-H19: 1.080
C8-H20: 1.080
C11-H21: 1.079
C12-H22: 1.080

angle: value (degrees)
N1-C2-C3: 115.4
C2-C3-C4: 111.6
C3-C4-C5: 177.0
C4-C5-C6: 179.1
C5-C6-C7: 120.5
C5-C6-C12: 120.5
C7-C6-C12: 119.1
C6-C7-C8: 120.7
C7-C8-C9: 118.6
C8-C9-F10: 118.8
C8-C9-C11: 122.4
F10-C9-C11: 118.8
C9-C11-C12: 118.6
C11-C12-C6: 120.7